**Computed conformers of O=Cc1nnc(C[C@@H]2CNc3ccccc32)o1 (isolated molecules, atoms numbered as in the SMILES, hydrogens last, ±0.1 kcal/mol)**

conformer	shape	energy above the lowest (kcal/mol)
1	O1-C2-C3-N4 -180°; N5-C6-C7-C8 -100°; C6-C7-C8-C9 47°	0.00
2	O1-C2-C3-N4 -179°; N5-C6-C7-C8 1°; C6-C7-C8-C9 -73°	0.27
3	O1-C2-C3-N4 178°; N5-C6-C7-C8 45°; C6-C7-C8-C9 175°	0.32
4	O1-C2-C3-N4 180°; N5-C6-C7-C8 103°; C6-C7-C8-C9 -70°	0.32
5	O1-C2-C3-N4 179°; N5-C6-C7-C8 22°; C6-C7-C8-C9 -179°	0.33